# Reaction enthalpies from bond strengths, computed (gas phase, 298.15 K, bond dissociation enthalpies in kcal/mol, machine-learned potential, ±0.5 kcal/mol)

CS(=O)CCCBr + CCl (chloromethane) -> C (methane) + CS(=O)CCC(Cl)Br; broken H-C in CS(=O)CCCBr 99.0, C-Cl in CCl (chloromethane) 83.6; formed H-C in C (methane) 104.7, C-Cl in CS(=O)CCC(Cl)Br 80.1; ΔH 182.6 - 184.8 = -2.2 kcal/mol

CS(=O)CCCC=O + OO (hydrogen peroxide) -> O (water) + CS(=O)CC(O)CC=O; broken H-C in CS(=O)CCCC=O 96.9, O-O in OO (hydrogen peroxide) 50.1; formed H-O in O (water) 118.6, C-O in CS(=O)CC(O)CC=O 95.9; ΔH 147.0 - 214.5 = -67.5 kcal/mol

CSCCCC(C)C + O (water) -> CSC(O)CCC(C)C + [H][H] (hydrogen); broken C-H in CSCCCC(C)C 92.6, O-H in O (water) 118.6; formed C-O in CSC(O)CCC(C)C 90.5, H-H in [H][H] (hydrogen) 104.1; ΔH 211.2 - 194.6 = 16.6 kcal/mol